## Computed conformers (isolated molecules, atoms numbered as in the SMILES, hydrogens last, from a machine-learned potential, ±0.004 eV)

### C/N=C(\CC(F)F)c1ccc(OC)cc1

| conformer | shape | energy above the lowest (eV) |
| --- | --- | --- |
| 1 | N2-C3-C4-C5 107°; C3-C4-C5-F6 -65°; N2-C3-C8-C9 164°; C10-C11-O12-C13 180° | 0.000 |
| 2 | N2-C3-C4-C5 81°; C3-C4-C5-F6 -176°; N2-C3-C8-C9 12°; C10-C11-O12-C13 -2° | 0.027 |
| 3 | N2-C3-C4-C5 -86°; C3-C4-C5-F6 -70°; N2-C3-C8-C9 -8°; C10-C11-O12-C13 180° | 0.027 |
| 4 | N2-C3-C4-C5 85°; C3-C4-C5-F6 -59°; N2-C3-C8-C9 14°; C10-C11-O12-C13 -1° | 0.059 |

### O=CC[C@@H](S)C[SiH3]

| conformer | shape | energy above the lowest (eV) |
| --- | --- | --- |
| 1 | O1-C2-C3-C4 5°; C2-C3-C4-S5 69°; C3-C4-S5-H12 -65°; C3-C4-C6-Si7 71° | 0.000 |
| 2 | O1-C2-C3-C4 -7°; C2-C3-C4-S5 164°; C3-C4-S5-H12 71°; C3-C4-C6-Si7 180° | 0.010 |
| 3 | O1-C2-C3-C4 -1°; C2-C3-C4-S5 -65°; C3-C4-S5-H12 69°; C3-C4-C6-Si7 178° | 0.016 |
| 4 | O1-C2-C3-C4 -9°; C2-C3-C4-S5 168°; C3-C4-S5-H12 65°; C3-C4-C6-Si7 -54° | 0.047 |
| 5 | O1-C2-C3-C4 -6°; C2-C3-C4-S5 157°; C3-C4-S5-H12 -62°; C3-C4-C6-Si7 62° | 0.066 |

### CC(C)[C@@H]1C[C@@H](S)CO1

| conformer | shape | energy above the lowest (eV) |
| --- | --- | --- |
| 1 | C1-C2-C4-C5 -61°; C5-C6-S7-H21 70° | 0.000 |
| 2 | C1-C2-C4-C5 54°; C5-C6-S7-H21 57° | 0.013 |
| 3 | C1-C2-C4-C5 -61°; C5-C6-S7-H21 -65° | 0.028 |
| 4 | C1-C2-C4-C5 64°; C5-C6-S7-H21 70° | 0.031 |
| 5 | C1-C2-C4-C5 -61°; C5-C6-S7-H21 173° | 0.037 |